Isomers, computed (gas phase, 298.15 K):

C14H17N3OS (±0.013 eV):

{"isomer": "c1cc(N[C@H]2C[C@H]3CCCN[C@H]3O2)c2scnc2c1", "delta_h_relative_to_the_lowest_isomer_listed_ev": 0.000}
{"isomer": "c1cc(N[C@H]2C[C@@H]3CCCN[C@@H]3O2)c2scnc2c1", "delta_h_relative_to_the_lowest_isomer_listed_ev": 0.050}
{"isomer": "c1cc(N[C@H]2C[C@H]3CCCN[C@@H]3O2)c2scnc2c1", "delta_h_relative_to_the_lowest_isomer_listed_ev": 0.227}
{"isomer": "c1cc(N[C@H]2C[C@@H]3CCCN[C@H]3O2)c2scnc2c1", "delta_h_relative_to_the_lowest_isomer_listed_ev": 0.250}

C5H7BrOS (±0.008 eV):

{"isomer": "C=C[C@H](O)S/C=C/Br", "delta_h_relative_to_the_lowest_isomer_listed_ev": 0.077}
{"isomer": "C=C[C@H](O)S/C=C\\Br", "delta_h_relative_to_the_lowest_isomer_listed_ev": 0.000}

C15H10N2O (±0.03 eV):

{"isomer": "O=C(c1cccnc1)c1ccc2ccccc2n1", "delta_h_relative_to_the_lowest_isomer_listed_ev": 0.011}
{"isomer": "C(#Cc1ccc2oncc2c1)Nc1ccccc1", "delta_h_relative_to_the_lowest_isomer_listed_ev": 3.038}
{"isomer": "O=C(c1ccc2ccccc2c1)c1ncccn1", "delta_h_relative_to_the_lowest_isomer_listed_ev": 0.102}
{"isomer": "N#Cc1ccc(CC(=C=O)c2ccncc2)cc1", "delta_h_relative_to_the_lowest_isomer_listed_ev": 1.128}
{"isomer": "O=C(c1ccccc1)c1ncnc2ccccc12", "delta_h_relative_to_the_lowest_isomer_listed_ev": 0.000}

C12H12O4 (±0.011 eV):

{"isomer": "CC(=O)O[C@H]1C[C@H](c2ccccc2)OC1=O", "delta_h_relative_to_the_lowest_isomer_listed_ev": 0.021}
{"isomer": "CC(=O)O[C@H]1C[C@@H](c2ccccc2)OC1=O", "delta_h_relative_to_the_lowest_isomer_listed_ev": 0.000}